Distorted molecules: calculated positions (Å) and forces (eV/Å, ±0.009); atoms in the order of the SMILES, hydrogens last

C=C(C)[C@H]1C(=O)NC(=O)[C@@H]1C(N)=O:

Energy above the relaxed shape: 0.415 eV

C1: at (2.599, 0.171, 0.723); force (3.765, 0.462, 2.437)
C2: at (1.689, 0.001, -0.169); force (-0.974, -1.414, -2.135)
C3: at (1.900, -0.959, -1.326); force (-1.027, -0.878, 0.075)
C4: at (0.369, 0.676, -0.046); force (-0.643, -0.495, -0.846)
C5: at (-0.088, 1.266, -1.398); force (0.891, 0.971, 0.591)
O6: at (0.544, 2.025, -2.108); force (-0.992, -1.070, 0.476)
N7: at (-1.408, 0.860, -1.581); force (0.485, 1.528, -2.167)
C8: at (-1.904, 0.035, -0.674); force (0.550, -1.918, 2.279)
O9: at (-2.996, -0.462, -0.645); force (-1.050, -0.048, -0.350)
C10: at (-0.798, -0.277, 0.366); force (1.009, 1.389, -0.800)
C11: at (-1.206, -0.019, 1.797); force (-1.497, -0.969, -0.114)
N12: at (-2.360, -0.656, 2.127); force (0.187, 0.067, 0.552)
O13: at (-0.568, 0.613, 2.593); force (0.860, 0.676, 0.427)
H14: at (2.482, 0.872, 1.542); force (-0.218, -0.047, 0.011)
H15: at (3.629, -0.297, 0.705); force (-1.491, 0.331, -0.234)
H16: at (1.824, -0.419, -2.262); force (0.044, 0.111, -0.285)
H17: at (1.077, -1.741, -1.353); force (0.854, 0.794, 0.050)
H18: at (2.858, -1.508, -1.321); force (-0.421, 0.470, 0.293)
H19: at (0.447, 1.494, 0.663); force (-0.076, 0.084, 0.093)
H20: at (-1.949, 1.158, -2.386); force (0.115, -0.048, 0.198)
H21: at (-0.495, -1.324, 0.294); force (-0.202, 0.057, -0.145)
H22: at (-3.009, -0.962, 1.445); force (-0.226, -0.211, -0.834)
H23: at (-2.740, -0.486, 3.033); force (0.059, 0.158, 0.430)

O=C(/C=C/[C@H](O)c1ccco1)C(F)(F)F:

Energy above the relaxed shape: 0.330 eV

O1: at (-2.194, -0.635, 2.525); force (0.048, 0.017, 0.002)
C2: at (-1.074, -0.211, 2.676); force (-0.047, -0.020, -0.003)
C3: at (0.014, -0.279, 1.684); force (-0.019, 0.006, 0.006)
C4: at (-0.218, -0.837, 0.495); force (-0.020, -0.004, -0.010)
C5: at (0.806, -0.956, -0.583); force (0.031, -0.032, -0.014)
O6: at (2.049, -0.474, -0.101); force (-0.007, 0.009, -0.012)
C7: at (0.362, -0.223, -1.804); force (0.190, 0.112, -0.667)
C8: at (-0.635, 0.651, -2.083); force (0.137, 0.061, -0.453)
C9: at (-0.469, 1.023, -3.456); force (1.625, -0.776, -1.253)
C10: at (0.660, 0.347, -3.974); force (-4.186, 0.724, 6.738)
O11: at (1.141, -0.423, -2.907); force (0.329, 0.087, -0.891)
C12: at (-0.701, 0.482, 4.002); force (0.012, -0.006, 0.016)
F13: at (-1.706, 0.498, 4.855); force (0.008, 0.000, -0.005)
F14: at (0.332, -0.147, 4.574); force (-0.017, 0.009, -0.014)
F15: at (-0.325, 1.744, 3.764); force (0.003, -0.006, 0.001)
H16: at (0.983, 0.127, 1.934); force (0.009, 0.004, 0.003)
H17: at (-1.202, -1.237, 0.279); force (0.013, 0.004, 0.001)
H18: at (0.899, -2.019, -0.842); force (0.002, 0.008, -0.001)
H19: at (2.656, -0.439, -0.844); force (-0.005, -0.004, -0.001)
H20: at (-1.390, 0.993, -1.396); force (-0.004, 0.021, -0.047)
H21: at (-1.075, 1.701, -4.030); force (-0.091, 0.048, 0.053)
H22: at (1.127, 0.308, -4.843); force (1.993, -0.265, -3.450)

C=C(/C=C\C#CC)P(C)C:

Energy above the relaxed shape: 0.551 eV

C1: at (-0.453, 1.048, -1.104); force (0.012, 0.011, -0.013)
C2: at (-0.943, -0.153, -0.761); force (0.001, -0.028, 0.000)
C3: at (-1.757, -0.358, 0.444); force (0.021, 0.019, 0.018)
C4: at (-1.556, 0.186, 1.660); force (-0.039, -0.020, 0.063)
C5: at (-0.507, 1.078, 2.017); force (-0.071, -0.056, -0.009)
C6: at (0.365, 1.834, 2.381); force (1.196, 0.945, -0.387)
C7: at (1.489, 2.794, 2.683); force (-4.602, -3.097, 7.534)
P8: at (-0.777, -1.656, -1.786); force (0.000, 0.014, -0.011)
C9: at (0.256, -2.666, -0.648); force (0.015, 0.018, 0.026)
C10: at (0.508, -1.155, -2.991); force (-0.004, 0.008, 0.013)
H11: at (0.145, 1.187, -1.993); force (-0.005, 0.000, 0.008)
H12: at (-0.660, 1.923, -0.502); force (-0.002, 0.002, 0.002)
H13: at (-2.578, -1.059, 0.351); force (-0.012, -0.004, 0.001)
H14: at (-2.240, -0.082, 2.456); force (-0.005, -0.006, -0.005)
H15: at (1.009, 3.604, 3.320); force (0.762, -0.554, -1.078)
H16: at (2.132, 2.253, 3.448); force (-0.300, 0.720, -1.202)
H17: at (1.968, 3.120, 1.920); force (3.044, 2.058, -4.929)
H18: at (1.156, -2.132, -0.340); force (-0.013, -0.008, -0.011)
H19: at (0.536, -3.592, -1.147); force (-0.001, -0.007, -0.002)
H20: at (-0.323, -2.920, 0.240); force (0.001, -0.003, -0.006)
H21: at (0.098, -0.446, -3.708); force (-0.007, 0.004, -0.008)
H22: at (1.381, -0.716, -2.507); force (0.000, -0.004, 0.006)
H23: at (0.816, -2.044, -3.540); force (0.009, -0.011, -0.009)